# Enthalpies of isomers (computed, isolated molecules, 298.15 K)

## C16H17Cl (±3 kJ/mol)

isomer: relative enthalpy (kJ/mol)
- CC(C)Cc1cccc(-c2ccc(Cl)cc2)c1: 0.0
- CC(C)(C)c1cccc(-c2ccc(Cl)cc2)c1: 0.6
- CC(C)(C)c1ccc(-c2ccc(Cl)cc2)cc1: 1.0
- Cc1ccc([C@H](Cl)CCc2ccccc2)cc1: 7.4
- Cc1ccc(CC[C@H](Cl)c2ccccc2)cc1: 8.0
- Cl[C@H](CCc1ccccc1)Cc1ccccc1: 9.6
- CC(C)[C@H](c1ccccc1)c1ccc(Cl)cc1: 19.2
- Cl[C@H](CCCc1ccccc1)c1ccccc1: 20.2
- C#CC[C@H](C=C)C[C@H](C=C)c1ccc(Cl)cc1: 315.8

## C9H10N6 (±3 kJ/mol)

- NC/C(=N\c1ncn[nH]1)c1cccnc1: 0.0
- C(=C\c1cn[nH]n1)/CCc1ncncn1: 52.9
- N#Cc1cnn(CCCc2cn[nH]c2)n1: 83.4
- c1nnc2nnc3c(c2n1)CCNCC3: 160.0
- CN(c1ccc2c(n1)CC2)c1nn[nH]n1: 161.2

## C6H12FNS (±0.8 kJ/mol)

- CN[C@H]1CCS[C@H](F)C1: 0.0
- CN[C@H]1CCS[C@@H](F)C1: 12.1

## C5H12O2Si (±1.5 kJ/mol)

- CC(C)[SiH2]OCC=O: 0.0
- CC(C)CO[SiH2]C=O: 27.2

## C5H13BrSi (±1.4 kJ/mol)

- C[C@H](Br)[Si](C)(C)C: 0.0
- C[Si](C)(C)CCBr: 4.7
- CC[C@H](Br)CC[SiH3]: 121.0
- CC(C)C[C@H]([SiH3])Br: 125.7

## C9H10N2O (±2 kJ/mol)

- NC(=O)c1cccc2c1CCN2: 0.0
- CCc1nc2ccc(O)cc2[nH]1: 12.8
- NC(=O)c1ccc(C2CC2)nc1: 82.4
- OCCc1cccc2[nH]ncc12: 101.5
- N#Cc1cccc(OCCN)c1: 126.2
- NCCC(=C=O)c1ccncc1: 164.6
- CC(=O)c1ccc(C2CC2)nn1: 230.7
- C=C/C(Cc1ccncc1)=N/O: 270.4

## C9H18N2 (±2 kJ/mol)

- C=C[C@H](CN)N/C=C/C(C)C: 0.0
- C=C[C@H](N/C=C\CC)N(C)C: 47.0
- C/N=C(/CN(C)C)C1CCC1: 61.1

## C8H15NO2 (±2 kJ/mol)

- NC(=O)[C@H]1CCC[C@@H](CO)C1: 0.0
- C/N=C(/CCC(=O)O)C(C)C: 48.7
- CC(=O)N[C@H]1CCCCOC1: 66.2
- CC(C)C(=O)CCC(=O)CN: 67.4